Calculated conformers of O=[N+]([O-])[C@@H]1CO[C@@H](F)[C@@H]1O[C@H]1CCCC[C@H]2COCC[C@@H]2N1 (gas phase, atoms numbered as in the SMILES, hydrogens last, ±0.4 kJ/mol)

conformer,shape,ΔE (kJ/mol)
1,O1-N2-C4-C5 -11°; C7-C9-O10-C11 135°; C9-O10-C11-C12 154°; C15 on C16 equatorial; N22 on C21 equatorial,0.0
2,O1-N2-C4-C5 -14°; C7-C9-O10-C11 113°; C9-O10-C11-C12 148°; C15 on C16 equatorial; N22 on C21 equatorial,0.9
3,O1-N2-C4-C5 23°; C7-C9-O10-C11 155°; C9-O10-C11-C12 162°; C15 on C16 equatorial; N22 on C21 equatorial,12.5
4,O1-N2-C4-C5 -8°; C7-C9-O10-C11 167°; C9-O10-C11-C12 -43°; C15 on C16 equatorial; N22 on C21 equatorial,19.1
5,O1-N2-C4-C5 166°; C7-C9-O10-C11 -47°; C9-O10-C11-C12 143°; C15 on C16 equatorial; N22 on C21 equatorial,22.7